## Geometry of C[C@]1(CCO)CN[C@@](/C=N\O)(OC(F)(F)F)O1, C8H13F3N2O4 (calculated, gas phase, Å, at the energy minimum)

Rotational constants (GHz): 0.539, 0.504, 0.308

30
C8H13F3N2O4
O -1.482 0.149 -1.177
F -2.782 1.114 -2.601
C -2.295 -1.147 0.663
H 0.675 -0.441 -2.321
F -3.364 1.170 -0.526
C 1.159 -0.277 0.377
H -0.959 0.591 1.954
N -0.842 0.853 0.985
H 2.530 -1.367 -0.824
H 2.348 -0.337 -2.897
O -1.519 -1.244 2.755
O 1.536 1.450 -2.240
O -0.015 -1.059 0.017
C 1.754 -0.908 1.623
H 1.053 -0.843 2.454
F -1.722 2.369 -1.227
C -1.150 -0.281 0.183
C 2.158 -0.341 -0.774
H -1.829 -1.670 3.557
C -2.317 1.186 -1.356
H 1.057 1.595 1.514
C 0.568 1.114 0.670
H -3.033 -1.437 -0.071
H 2.680 -0.402 1.896
H 0.634 1.759 -0.200
H 1.027 1.664 -3.023
H 1.971 -1.960 1.442
H 3.011 0.296 -0.530
N -2.496 -1.624 1.826
C 1.642 0.031 -2.149